Calculated tautomeric equilibria (gas phase, 298.15 K, machine-learned potential, ±0.5 kcal/mol)

| tautomer A | tautomer B | ΔH (A to B) (kcal/mol) | ΔG (A to B) (kcal/mol) |
| --- | --- | --- | --- |
| COC(O)=C1C=c2cccc(C#N)c2=N1 | COC(=O)c1cc2cccc(C#N)c2[nH]1 | -31.2 | -31.6 |
| COC(=O)C1C=c2cccc(C#N)c2=N1 | COC(=O)c1cc2cccc(C#N)c2[nH]1 | -37.7 | -37.4 |
| C=CCC(=O)OC(O)=Cc1ccncc1 | C=CCC(=O)OC(=O)Cc1ccncc1 | -14.0 | -14.0 |
| C=CC=C(O)OC(=O)C=C1C=CNC=C1 | C=CCC(=O)OC(=O)Cc1ccncc1 | -21.4 | -22.2 |
| C=CC=C(O)OC(O)=Cc1ccncc1 | C=CCC(=O)OC(=O)Cc1ccncc1 | -34.1 | -34.3 |
| C=CCC(=O)OC(=O)C=C1C=CNC=C1 | C=CCC(=O)OC(=O)Cc1ccncc1 | -10.9 | -11.0 |
| CC(O)=CNC[N+](=O)[O-] | CC(=O)CNC[N+](=O)[O-] | -6.9 | -7.5 |
| CC(=O)CNC=[N+]([O-])O | CC(=O)CNC[N+](=O)[O-] | -12.4 | -12.4 |
| CC(O)=CNC=[N+]([O-])O | CC(=O)CNC[N+](=O)[O-] | -18.1 | -18.2 |
| C=C(O)CNC[N+](=O)[O-] | CC(=O)CNC[N+](=O)[O-] | -11.0 | -12.0 |
| COCOc1cccc(N=C(C)O)c1 | COCOc1cccc(NC(C)=O)c1 | -10.3 | -10.8 |
| C=C(O)Nc1cccc(OCOC)c1 | COCOc1cccc(NC(C)=O)c1 | -23.8 | -24.4 |
| COC(O)=CC(=O)N(C)CC(C)C | COC(=O)CC(=O)N(C)CC(C)C | -8.1 | -8.5 |
| COC(=O)C=C(O)N(C)CC(C)C | COC(=O)CC(=O)N(C)CC(C)C | -5.5 | -5.5 |
| CC(C)(C)Cc1cccc(C=C(O)O)c1 | CC(C)(C)Cc1cccc(CC(=O)O)c1 | -21.3 | -21.3 |
| C=C(O)C(O)C=NC(C)=O | CC(=O)NCC(=O)C(C)=O | -25.2 | -26.0 |
| CC(=O)NC=C(O)C(C)=O | CC(=O)NCC(=O)C(C)=O | 4.0 | 4.1 |
| C=C(O)NC=C(O)C(=C)O | CC(=O)NCC(=O)C(C)=O | -38.8 | -39.5 |
| C=C(O)NCC(=O)C(=C)O | CC(=O)NCC(=O)C(C)=O | -30.3 | -31.8 |
| NCc1nc[nH]n1 | NCc1ncn[nH]1 | -1.6 | -1.3 |
| NCc1nnc[nH]1 | NCc1ncn[nH]1 | -5.7 | -5.5 |
| OC(O)=CBCBr | O=C(O)CBCBr | -12.0 | -12.1 |
| C=C(O)Oc1cc(C(F)F)on1 | CC(=O)Oc1cc(C(F)F)on1 | -23.1 | -24.1 |
| CSCC(O)=Nc1ccccc1 | CSCC(=O)Nc1ccccc1 | -13.2 | -13.0 |
| CSC=C(O)Nc1ccccc1 | CSCC(=O)Nc1ccccc1 | -19.9 | -19.9 |
| CC(O)=NC(CC(F)F)N=O | CC(=O)NC(CC(F)F)N=O | -10.4 | -11.0 |
| C=C(O)N=C(CC(F)F)NO | CC(=O)NC(CC(F)F)N=O | -10.4 | -11.4 |
| CC(O)=NC(CC(F)F)=NO | CC(=O)NC(CC(F)F)N=O | 12.1 | 11.3 |
| C=C(O)NC(CC(F)F)N=O | CC(=O)NC(CC(F)F)N=O | -24.2 | -24.7 |